## Computed geometry and vibrations (isolated molecules, Å, at the energy minimum)

### NC[C@H]1CC[C@@H]2CCN[C@H]2[C@H]1O, C9H18N2O

30
NC[C@H]1CC[C@@H]2CCN[C@H]2[C@H]1O
N 2.2946 0.5172 -2.4411
H -1.7007 -1.9553 3.1965
H 0.0221 -2.5497 0.9935
O 1.0728 -1.3681 -0.7869
H -0.3858 0.6956 -1.9211
C -1.6053 -2.0018 2.1122
C -1.4698 1.0949 -0.1166
H 2.0594 -0.4684 0.7877
H -1.3847 -1.0106 -0.4513
C -2.3696 -0.8267 1.4430
C 2.2547 1.3801 -1.2502
C -0.2794 1.3451 -1.0481
C 1.1288 -0.3655 0.2150
H -0.2827 2.3772 -1.4079
H 1.1356 1.7342 0.5034
C 1.0593 1.0601 -0.3579
N -0.1777 -1.8827 1.7295
H -1.9920 -2.9681 1.7914
H -3.3229 -1.1383 1.0188
H 3.1710 1.1962 -0.6870
C -1.3781 -0.3260 0.4030
H -1.4371 1.7972 0.7233
C -0.0585 -0.5580 1.1312
H -2.4083 1.2696 -0.6458
H 3.1763 0.6269 -2.9232
H 0.0241 0.1805 1.9400
H 2.2363 2.4453 -1.5056
H -2.5709 -0.0403 2.1738
H 1.5719 0.7880 -3.0954
H 1.6168 -1.0485 -1.5242

Harmonic vibrations (cm^-1): 77, 99, 134, 157, 230, 243, 258, 290, 300, 311, 359, 392, 453, 512, 575, 661, 687, 714, 739, 793, 811, 828, 873, 899, 919, 926, 944, 954, 1002, 1009, 1014, 1031, 1060, 1102, 1109, 1115, 1119, 1153, 1159, 1204, 1217, 1228, 1245, 1260, 1289, 1296, 1311, 1315, 1338, 1342, 1343, 1356, 1370, 1382, 1399, 1407, 1419, 1426, 1475, 1488, 1492, 1498, 1502, 1513, 1524, 1657, 2977, 2986, 2994, 3010, 3012, 3022, 3028, 3040, 3055, 3065, 3072, 3074, 3088, 3108, 3508, 3515, 3591, 3614
Zero-point energy: 724.1 kJ/mol
Entropy at 298.15 K (vibrations below 60 cm^-1 counted as 60): 428.2 J/(mol K)
Rotational constants (GHz): 1.884, 0.654, 0.551

### NC[C@H]1CC[C@@H]2CCN[C@H]2[C@@H]1O, C9H18N2O

30
NC[C@H]1CC[C@@H]2CCN[C@H]2[C@@H]1O
H 0.1831 4.1532 -1.4023
H 2.8217 0.1144 0.1523
C -1.4784 1.0890 0.2182
C -0.0349 1.4721 0.5623
H -2.1534 1.7509 0.7644
H 0.7137 -0.9755 1.3401
N 1.4850 -1.9037 -0.3451
H -1.4413 -3.3109 -0.5809
C 0.6262 -0.8802 0.2498
H -1.7460 -0.5451 1.6159
H 1.1119 -3.6508 0.7640
O 2.2770 0.8997 0.2634
H 0.8490 0.6432 -1.2133
C 0.2627 2.9336 0.2363
H -1.6437 1.2792 -0.8447
C -1.8023 -0.3742 0.5361
H 1.1784 2.8933 -1.5861
C 0.7209 -3.1553 -0.1231
N 0.2786 3.1655 -1.2111
C -0.7882 -1.2581 -0.1630
H 1.2011 3.2167 0.7189
H -0.8611 -1.0774 -1.2431
C -0.7741 -2.7659 0.0845
H 0.1149 1.3442 1.6403
H 1.5059 -1.7286 -1.3456
H -1.0818 -2.9774 1.1097
H 0.8666 -3.8269 -0.9664
H -0.5282 3.5497 0.6665
C 0.9580 0.5377 -0.1243
H -2.8212 -0.6126 0.2262

Harmonic vibrations (cm^-1): 75, 85, 108, 158, 212, 227, 235, 261, 279, 321, 379, 408, 425, 446, 515, 539, 564, 653, 696, 803, 840, 847, 865, 873, 928, 932, 945, 966, 1002, 1008, 1037, 1050, 1080, 1087, 1116, 1128, 1145, 1157, 1158, 1190, 1201, 1230, 1244, 1264, 1287, 1289, 1302, 1321, 1336, 1339, 1348, 1355, 1357, 1378, 1388, 1405, 1414, 1425, 1452, 1471, 1494, 1500, 1503, 1508, 1520, 1664, 2968, 2985, 2999, 3014, 3019, 3030, 3036, 3048, 3067, 3072, 3076, 3084, 3099, 3121, 3467, 3505, 3588, 3797
Zero-point energy: 722.0 kJ/mol
Entropy at 298.15 K (vibrations below 60 cm^-1 counted as 60): 437.9 J/(mol K)
Rotational constants (GHz): 1.658, 0.669, 0.528

### NC[C@H]1CC[C@H]2CCc3nn[nH]c3O[C@H]2N1, C10H17N5O

33
NC[C@H]1CC[C@H]2CCc3nn[nH]c3O[C@H]2N1
H 1.9632 1.9074 3.6049
H -0.1160 3.1454 -0.6537
H 1.5157 3.1154 1.4445
C -0.8104 -2.3270 -1.9772
C -1.3856 -0.0832 -0.8207
C 1.1493 2.1227 1.7326
N 1.0475 1.9309 3.1793
H -1.7427 -2.7301 -1.5719
C 0.3572 -2.7327 -1.1461
C -1.3995 1.4397 -1.0377
H -2.4108 -0.4137 -0.6320
N 2.0374 -2.7365 0.2041
H -1.5913 -0.5407 -2.8800
H 0.0794 -0.4079 -2.3690
H -0.4274 0.3053 2.3439
H 2.7536 -2.5178 0.8726
H 1.8420 1.3793 1.3387
C -0.2132 1.9006 1.0908
H -0.6904 -2.7592 -2.9705
H 0.5488 2.7029 3.6029
N 1.0007 -3.9331 -1.2215
H -0.9032 2.6470 1.5028
H 0.7364 1.6139 -0.8203
C -0.1661 2.0819 -0.4201
C 1.0269 -1.9566 -0.2362
N 2.0222 -3.9359 -0.4140
O 0.8183 -0.7163 0.2220
H -2.2882 1.8732 -0.5759
H -1.0123 -1.3698 0.8911
N -0.7590 0.5829 1.4292
C -0.8981 -0.8036 -2.0794
H -1.4547 1.6536 -2.1056
C -0.6300 -0.4381 0.4724

Harmonic vibrations (cm^-1): 45, 66, 91, 145, 173, 193, 230, 251, 262, 284, 323, 329, 365, 385, 423, 469, 495, 525, 535, 537, 594, 664, 705, 718, 722, 753, 778, 811, 837, 844, 868, 910, 924, 959, 975, 1004, 1011, 1026, 1051, 1060, 1081, 1091, 1110, 1119, 1154, 1165, 1214, 1223, 1223, 1238, 1252, 1260, 1274, 1306, 1308, 1328, 1344, 1360, 1366, 1369, 1384, 1388, 1390, 1395, 1399, 1420, 1439, 1490, 1496, 1496, 1502, 1510, 1516, 1539, 1660, 1662, 2984, 2990, 3023, 3027, 3033, 3041, 3044, 3067, 3080, 3087, 3088, 3093, 3097, 3507, 3535, 3595, 3672
Zero-point energy: 752.3 kJ/mol
Entropy at 298.15 K (vibrations below 60 cm^-1 counted as 60): 478.6 J/(mol K)
Rotational constants (GHz): 0.924, 0.398, 0.303

### NC[C@H]1CC[C@H]2CCc3nn[nH]c3O[C@@H]2N1, C10H17N5O

33
NC[C@H]1CC[C@H]2CCc3nn[nH]c3O[C@@H]2N1
C -0.7779 -2.0851 -1.2525
H 0.9586 2.8517 1.5787
C -1.9509 -0.7978 1.3423
H 0.1939 -0.7801 1.2713
C -0.6300 -0.1163 0.9841
H -1.1884 1.9214 1.3545
C 0.9678 1.7640 1.4844
C 1.4815 1.3756 0.0936
H -0.3741 -2.7387 -3.2310
H 3.2329 2.5873 0.2472
H 0.6256 1.2820 -1.7614
C -0.4943 0.1335 -0.5250
H 3.5181 1.2417 -1.7338
H -2.9551 -2.7105 1.2873
H 1.6530 1.3793 2.2417
H 1.8681 3.3560 -0.5700
O 0.0694 -1.0480 -1.1990
H 3.3825 2.7765 -2.2468
C -1.9777 -2.2945 1.0451
C -1.6737 -2.6440 -0.3722
C 2.4220 2.4213 -0.4709
N -0.8745 -2.8416 -2.3666
H -1.2558 -2.7911 1.6999
N -1.7672 -3.8353 -2.2032
N -2.2537 -3.7085 -1.0036
H -1.4762 0.2818 -0.9835
N 2.8786 2.0229 -1.8011
H -2.1341 -0.6603 2.4095
C -0.4432 1.2112 1.7157
H 2.0331 0.4256 0.1607
H -0.6255 1.0689 2.7812
N 0.3350 1.2483 -0.7924
H -2.7676 -0.2971 0.8156

Harmonic vibrations (cm^-1): 44, 60, 88, 126, 162, 199, 215, 229, 252, 279, 321, 344, 358, 384, 406, 463, 482, 499, 541, 552, 589, 648, 671, 711, 737, 772, 787, 811, 840, 871, 893, 906, 948, 965, 968, 1003, 1017, 1032, 1060, 1072, 1088, 1105, 1111, 1128, 1163, 1171, 1210, 1218, 1230, 1244, 1250, 1258, 1281, 1306, 1314, 1322, 1332, 1347, 1358, 1374, 1380, 1387, 1392, 1401, 1405, 1415, 1440, 1484, 1487, 1494, 1501, 1505, 1510, 1537, 1653, 1659, 2946, 2997, 3007, 3021, 3027, 3033, 3036, 3049, 3074, 3077, 3080, 3096, 3098, 3507, 3538, 3596, 3670
Zero-point energy: 751.3 kJ/mol
Entropy at 298.15 K (vibrations below 60 cm^-1 counted as 60): 483.8 J/(mol K)
Rotational constants (GHz): 1.017, 0.346, 0.269

### NC[C@H]1CC[C@@H]2CCc3nn[nH]c3O[C@@H]2N1, C10H17N5O

33
NC[C@H]1CC[C@@H]2CCc3nn[nH]c3O[C@@H]2N1
H -1.8288 -0.3223 -2.3969
H -0.8456 1.6767 -0.5420
C -0.4704 -2.0551 -0.4466
N -0.6865 0.7761 -0.0999
C 0.4516 0.1684 -0.7506
H -1.6572 -1.4890 1.2550
H -2.6071 -2.0236 -0.1158
H 0.3003 0.0066 -1.8247
H 1.6253 -1.6039 -0.6648
C 2.0560 1.4807 0.4068
C -2.5119 0.1165 -1.6686
C -1.7274 -1.4437 0.1687
H -3.4882 1.9092 -1.5251
N -2.6899 1.5253 -2.0141
C 1.0546 -1.2171 1.3726
C 0.7617 -1.1954 -0.1317
H -2.6563 0.4670 0.4209
H -0.5861 -2.1406 -1.5303
O 1.5237 1.1181 -0.7737
N 2.3492 2.7708 0.6622
H -0.3215 -3.0662 -0.0659
H 0.2867 -0.6572 1.9060
H 3.2052 -1.2003 1.2225
H -2.8709 1.6371 -3.0013
N 3.0445 1.7032 2.3642
C 2.5089 0.7934 1.5018
C -1.9292 0.0084 -0.2560
H 0.9867 -2.2578 1.6999
C 2.4209 -0.6657 1.7663
H -3.4393 -0.4656 -1.7060
H 2.6010 -0.8279 2.8282
N 2.9606 2.9000 1.8546
H 2.1794 3.5741 0.0844

Harmonic vibrations (cm^-1): 44, 68, 94, 138, 178, 202, 244, 255, 262, 279, 315, 336, 362, 388, 428, 467, 499, 527, 547, 584, 635, 650, 679, 714, 723, 761, 810, 828, 854, 874, 900, 920, 944, 960, 993, 1005, 1014, 1028, 1058, 1070, 1073, 1096, 1102, 1110, 1130, 1159, 1181, 1213, 1223, 1239, 1246, 1259, 1261, 1304, 1313, 1327, 1349, 1366, 1367, 1375, 1376, 1389, 1396, 1401, 1415, 1424, 1439, 1485, 1492, 1497, 1505, 1511, 1516, 1543, 1661, 1665, 2988, 2996, 3020, 3023, 3027, 3033, 3039, 3053, 3078, 3084, 3094, 3099, 3106, 3484, 3510, 3598, 3671
Zero-point energy: 753.4 kJ/mol
Entropy at 298.15 K (vibrations below 60 cm^-1 counted as 60): 476.2 J/(mol K)
Rotational constants (GHz): 0.978, 0.387, 0.310

### NC[C@H]1CC[C@H]2CNCO[C@H]2C1, C9H18N2O

30
NC[C@H]1CC[C@H]2CNCO[C@H]2C1
H 1.3044 1.1900 1.1445
N -0.3549 -1.1407 2.9894
H 0.1850 0.8270 3.4177
C -0.0900 -2.1788 2.0345
H 0.5122 1.6950 -1.3101
C 0.5024 0.0191 2.7583
C 0.7966 -0.7432 0.4209
H 0.9189 -2.5636 2.2235
C 0.4925 0.4715 1.2947
H -1.8053 -0.1136 -0.5689
H 0.4125 -1.3210 -1.5810
C -0.5055 0.7230 -2.9140
H 1.1484 -0.1225 -3.7730
C -0.0763 0.7787 -1.4506
C -0.8472 1.1291 0.9161
H 1.1607 1.5003 -3.8048
H -1.9805 1.6125 -0.8606
H -0.7520 2.2069 1.0626
H -1.1263 -0.1645 -3.0613
C -1.2821 0.8439 -0.5235
C 0.7887 -0.4283 -1.0732
O -0.1673 -1.7648 0.6754
H -1.1377 1.5858 -3.1329
N 0.5623 0.6908 -3.9078
H 1.8151 -0.2756 -1.4098
H 1.7815 -1.1404 0.7054
H -0.8146 -2.9797 2.1483
H -1.6315 0.7968 1.5989
H -1.3289 -0.8736 2.9337
H 1.5187 -0.2604 3.0477

Harmonic vibrations (cm^-1): 50, 95, 143, 172, 188, 239, 277, 313, 326, 334, 389, 414, 438, 496, 542, 564, 688, 712, 772, 787, 820, 837, 868, 902, 918, 930, 953, 970, 995, 1023, 1056, 1078, 1082, 1098, 1118, 1136, 1141, 1162, 1187, 1188, 1206, 1255, 1272, 1292, 1304, 1318, 1337, 1344, 1349, 1362, 1378, 1386, 1389, 1393, 1399, 1410, 1415, 1420, 1480, 1488, 1490, 1497, 1503, 1505, 1508, 1664, 2960, 2980, 3001, 3020, 3027, 3028, 3030, 3034, 3039, 3066, 3074, 3081, 3087, 3089, 3134, 3498, 3532, 3584
Zero-point energy: 723.9 kJ/mol
Entropy at 298.15 K (vibrations below 60 cm^-1 counted as 60): 429.3 J/(mol K)
Rotational constants (GHz): 2.105, 0.559, 0.511